**Bonds broken and formed (calculated, gas phase, 298.15 K, bond dissociation enthalpies in kcal/mol, ±0.6 kcal/mol)**

CC(=O)CCc1cccc(C(C)C)c1 + ClCl (chlorine) -> Cl (hydrogen chloride) + CC(=O)CCc1cccc(C(C)C)c1Cl
Broken: H-C in CC(=O)CCc1cccc(C(C)C)c1 112.3, Cl-Cl in ClCl (chlorine) 57.8
Formed: H-Cl in Cl (hydrogen chloride) 103.0, C-Cl in CC(=O)CCc1cccc(C(C)C)c1Cl 96.9
ΔH = 170.1 - 199.9 = -29.8 kcal/mol

CC(=O)CCc1cccc(C(N)=O)c1 + CCl (chloromethane) -> CCCC(C)=O + NC(=O)c1cccc(Cl)c1
Broken: C-C in CC(=O)CCc1cccc(C(N)=O)c1 104.6, C-Cl in CCl (chloromethane) 83.6
Formed: C-C in CCCC(C)=O 89.5, C-Cl in NC(=O)c1cccc(Cl)c1 96.7
ΔH = 188.2 - 186.2 = 2.0 kcal/mol